Bonds broken and formed (calculated, gas phase, 298.15 K, bond dissociation enthalpies in kJ/mol, ±1.8 kJ/mol)

CPB(O)O + N (ammonia) → NB(O)O + CP (methylphosphine): ΔH -85.2 kJ/mol
  broken: B-P in CPB(O)O 344.1, N-H in N (ammonia) 448.6
  formed: B-N in NB(O)O 538.6, P-H in CP (methylphosphine) 339.3

CPC(C)C + [H][H] (hydrogen) → CCC (propane) + CP (methylphosphine): ΔH -26.3 kJ/mol
  broken: C-P in CPC(C)C 289.4, H-H in [H][H] (hydrogen) 435.4
  formed: C-H in CCC (propane) 411.8, P-H in CP (methylphosphine) 339.3

CPCC#N + CCl (chloromethane) → CPC + N#CCCl: ΔH 25.2 kJ/mol
  broken: P-C in CPCC#N 277.7, C-Cl in CCl (chloromethane) 349.7
  formed: P-C in CPC 304.9, C-Cl in N#CCCl 297.3

CPCC(=O)O + CCl (chloromethane) → CPC + O=C(O)CCl: ΔH 17.2 kJ/mol
  broken: P-C in CPCC(=O)O 289.9, C-Cl in CCl (chloromethane) 349.7
  formed: P-C in CPC 304.9, C-Cl in O=C(O)CCl 317.5

CPCCCO + N (ammonia) → NCO + CCPC: ΔH 19.5 kJ/mol
  broken: C-C in CPCCCO 354.7, N-H in N (ammonia) 448.6
  formed: C-N in NCO 368.7, C-H in CCPC 415.1